**Computed isomers (gas phase, 298.15 K, ±1.4 kJ/mol)**

**C12H20ClFN2O2S**

isomer,ΔH relative to the lowest isomer listed (kJ/mol)
CC[C@@H]1CS[C@H](Cl)[C@@](F)(NC(=O)CCNC(C)=O)C1,0.0
CC[C@@H]1CS[C@@H](Cl)[C@@](F)(NC(=O)CCNC(C)=O)C1,4.9
CC[C@@H]1CS[C@H](Cl)[C@](F)(NC(=O)CCNC(C)=O)C1,5.6
CC[C@@H]1CS[C@@H](Cl)[C@](F)(NC(=O)CCNC(C)=O)C1,25.5

**C8H13N**

isomer,ΔH relative to the lowest isomer listed (kJ/mol)
C1=CN(C2CCC2)CC1,0.0
C=CC[C@@H]1N[C@@H]1C(=C)C,51.5
C=CC[N@@]1C[C@@H]1C(=C)C,78.1
C=C(C)[C@@H]1N[C@H]1C1CC1,78.6
C=CC[C@@H]1C[N@@]1C1CC1,115.3

**C16H25N3O3S**

isomer,ΔH relative to the lowest isomer listed (kJ/mol)
CC(=O)[C@@]1(S(=O)(=O)c2cc[nH]c2)C[C@@H]2CCCC[C@H](NN)[C@H]2C1,0.0
CC(=O)[C@@]1(S(=O)(=O)c2cc[nH]c2)C[C@@H]2CCCC[C@@H](NN)[C@H]2C1,0.7
CC(=O)[C@@]1(S(=O)(=O)c2cc[nH]c2)C[C@@H]2CCCC[C@H](NN)[C@@H]2C1,8.6

**C14H24BClNO4PS**

isomer,ΔH relative to the lowest isomer listed (kJ/mol)
C[C@@H](CS(=O)(=O)[C@@H]1CC[C@@H](Cl)[C@@H]1B(O)O)c1ccc(P(C)C)[nH]1,0.0
C[C@@H](CS(=O)(=O)[C@@H]1CC[C@H](Cl)[C@H]1B(O)O)c1ccc(P(C)C)[nH]1,2.0
C[C@@H](CS(=O)(=O)[C@@H]1CC[C@H](Cl)[C@@H]1B(O)O)c1ccc(P(C)C)[nH]1,15.8
C[C@@H](CS(=O)(=O)[C@@H]1CC[C@@H](Cl)[C@H]1B(O)O)c1ccc(P(C)C)[nH]1,16.6

**C3H6FNO**

isomer,ΔH relative to the lowest isomer listed (kJ/mol)
CC(=N)OCF,0.0
N[C@@H](C=O)CF,25.3
O=CCNCF,26.3
N=C(CO)CF,35.5
NC[C@@H]1O[C@H]1F,97.0
O=NCCCF,207.8

**C8H10FNO**

isomer,ΔH relative to the lowest isomer listed (kJ/mol)
N[C@@H](O)Cc1ccc(F)cc1,0.0
C/N=C(/CF)Cc1ccco1,145.3
C=CO[C@@H](/C=C/CC#N)CF,194.8